**Electron affinities of radicals (computed, isolated molecules, 298.15 K, ±0.5 kcal/mol)**

{"radical": "COCNC(=O)[C](N)O", "anion": "COCNC(=O)[C-](N)O", "electron_affinity_kcal_per_mol": 24.6}
{"radical": "C#CCNC(=O)[CH]C(C)(C)C", "anion": "C#CCNC(=O)[CH-]C(C)(C)C", "electron_affinity_kcal_per_mol": 39.4}
{"radical": "COCNC(=O)C([NH])O", "anion": "COCNC(=O)C([NH-])O", "electron_affinity_kcal_per_mol": 43.4}
{"radical": "CPc1ccc([NH])cc1", "anion": "CPc1ccc([NH-])cc1", "electron_affinity_kcal_per_mol": 45.4}
{"radical": "[CH2]C(=O)OC(Cc1ccc(F)cc1)SC", "anion": "[CH2-]C(=O)OC(Cc1ccc(F)cc1)SC", "electron_affinity_kcal_per_mol": 51.3}
{"radical": "COc1ccc([CH]C(=O)SCN)cc1", "anion": "COc1ccc([CH-]C(=O)SCN)cc1", "electron_affinity_kcal_per_mol": 51.3}
{"radical": "[CH2]C(=O)C1C=CC=CC1=O", "anion": "[CH2-]C(=O)C1C=CC=CC1=O", "electron_affinity_kcal_per_mol": 52.9}
{"radical": "[CH2]C(=O)OCCc1cccc(C(N)=O)c1", "anion": "[CH2-]C(=O)OCCc1cccc(C(N)=O)c1", "electron_affinity_kcal_per_mol": 55.6}
{"radical": "[CH2]C(=O)CS(=O)(=O)NCOC", "anion": "[CH2-]C(=O)CS(=O)(=O)NCOC", "electron_affinity_kcal_per_mol": 63.4}
{"radical": "COCNC(=O)C(N)[O]", "anion": "COCNC(=O)C(N)[O-]", "electron_affinity_kcal_per_mol": 65.2}
{"radical": "CC(=O)[C]1C=CC=CC1=O", "anion": "CC(=O)[c-]1ccccc1=O", "electron_affinity_kcal_per_mol": 66.1}
{"radical": "C#CC[N]C(=O)CC(C)(C)C", "anion": "C#CC[N-]C(=O)CC(C)(C)C", "electron_affinity_kcal_per_mol": 70.2}
{"radical": "COCNS(=O)(=O)[CH]C(C)=O", "anion": "COCNS(=O)(=O)[CH-]C(C)=O", "electron_affinity_kcal_per_mol": 70.6}
{"radical": "CC(=O)OCCc1cccc(C([NH])=O)c1", "anion": "CC(=O)OCCc1cccc(C([NH-])=O)c1", "electron_affinity_kcal_per_mol": 72.1}
{"radical": "CCc1nc(C([O])=O)c[nH]1", "anion": "CCc1nc(C(=O)[O-])c[nH]1", "electron_affinity_kcal_per_mol": 74.7}
{"radical": "COC[N]C(=O)C(N)O", "anion": "COC[N-]C(=O)C(N)O", "electron_affinity_kcal_per_mol": 76.6}
{"radical": "[C]#CCNC(=O)CC(C)(C)C", "anion": "[C-]#CCNC(=O)CC(C)(C)C", "electron_affinity_kcal_per_mol": 77.6}
{"radical": "[NH]C(=O)c1cscc1C=O", "anion": "[NH-]C(=O)c1cscc1C=O", "electron_affinity_kcal_per_mol": 78.9}
{"radical": "CCC1=NC(C(=O)O)=C[N]1", "anion": "CCc1nc(C(=O)O)c[n-]1", "electron_affinity_kcal_per_mol": 79.0}
{"radical": "COC[N]S(=O)(=O)CC(C)=O", "anion": "COC[N-]S(=O)(=O)CC(C)=O", "electron_affinity_kcal_per_mol": 82.6}